Computed bond dissociation enthalpy by substituent (gas phase, 298.15 K, machine-learned potential, ±2 kJ/mol):

substituent: molecule; product; bond dissociation enthalpy (kJ/mol)
vinyl: C=CN1CCC(C(C)C)CC1; C=CN1[CH]CC(C(C)C)CC1 + [H]; 380.9
H: CC(C)C1CCNCC1; CC(C)C1C[CH]NCC1 + [H]; 384.1
cyclopropyl: CC(C)C1CCN(C2CC2)CC1; CC(C)C1C[CH]N(C2CC2)CC1 + [H]; 386.9
dimethylamino: CC(C)C1CCN(N(C)C)CC1; CC(C)C1C[CH]N(N(C)C)CC1 + [H]; 388.2
methylsulfonyl: CC(C)C1CCN(S(C)(=O)=O)CC1; CC(C)C1C[CH]N(S(C)(=O)=O)CC1 + [H]; 395.2

4-aminophenyl: CC=C=Cc1ccc(N)cc1; [CH3] + [CH]=C=Cc1ccc(N)cc1; 304.3
carboxy: CC=C=CC(=O)O; [CH3] + [CH]=C=CC(=O)O; 332.9
chloromethyl: CC=C=CCCl; [CH3] + [CH]=C=CCCl; 334.3
methylsulfinyl: CC=C=CS(C)=O; [CH3] + [CH]=C=CS(C)=O; 336.0
nitro: CC=C=C[N+](=O)[O-]; [CH3] + [CH]=C=C[N+](=O)[O-]; 338.9

methyl: Cc1ccc(P(=O)(O)O)cc1; Cc1[c]cc(P(=O)(O)O)cc1 + [H]; 471.8
H: O=P(O)(O)c1ccccc1 (phosphonobenzene); O=P(O)(O)c1c[c]ccc1 + [H]; 472.5
formyl: O=Cc1ccc(P(=O)(O)O)cc1; O=Cc1[c]cc(P(=O)(O)O)cc1 + [H]; 475.2
trifluoromethyl: O=P(O)(O)c1ccc(C(F)(F)F)cc1; O=P(O)(O)c1c[c]c(C(F)(F)F)cc1 + [H]; 478.8
fluoro: O=P(O)(O)c1ccc(F)cc1; O=P(O)(O)c1c[c]c(F)cc1 + [H]; 483.7